Calculated positions (Å) and forces (eV/Å, ±0.009), distorted molecules. Atoms in the order of the SMILES, hydrogens last

# N#CC/C=N\C(=O)CB(O)O

Energy above the relaxed shape: 3.659 eV

{"atoms": ["N", "C", "C", "C", "N", "C", "O", "C", "B", "O", "O", "H", "H", "H", "H", "H", "H", "H"],
 "positions": [[-4.394, -1.354, -0.507], [-3.543, -0.582, -0.559], [-2.293, 0.092, -1.1], [-1.237, -0.693, -1.61], [0.011, -0.759, -1.291], [0.397, 0.163, -0.449], [0.452, 1.223, -0.714], [1.064, -0.265, 0.92], [2.343, 0.316, 1.388], [3.219, -0.192, 2.237], [2.746, 1.616, 0.882], [-2.687, 0.826, -1.766], [-2.061, 0.693, -0.288], [-1.544, -1.524, -2.331], [1.08, -1.496, 0.9], [0.209, -0.082, 1.586], [3.891, 0.25, 2.466], [1.949, 2.065, 0.254]],
 "forces": [[-1.104, -0.433, 0.644], [2.238, -0.376, -2.024], [-3.793, 1.447, 2.162], [1.827, -5.028, -2.446], [-3.286, -2.833, -2.283], [3.989, -9.278, 7.127], [-0.013, 14.548, -3.731], [-3.96, -5.723, -1.476], [2.461, 4.99, -1.431], [-7.644, -6.796, -1.616], [-3.77, 0.119, -1.691], [-0.058, 0.338, -1.134], [1.367, 1.309, 1.557], [0.247, 1.364, 0.716], [0.175, 2.914, 0.259], [0.37, 0.092, 0.419], [7.77, 5.479, 2.415], [3.187, -2.136, 2.532]]}

# C=CO[C@H](/C=C/Oc1ccccc1)CO

Energy above the relaxed shape: 2.793 eV

{"atoms": ["C", "C", "O", "C", "C", "C", "O", "C", "C", "C", "C", "C", "C", "C", "O", "H", "H", "H", "H", "H", "H", "H", "H", "H", "H", "H", "H", "H", "H"],
 "positions": [[-2.112, 1.478, 1.347], [-1.707, 0.497, 2.177], [-0.445, 0.262, 2.631], [0.621, 1.311, 2.396], [1.077, 1.127, 0.856], [0.79, 0.072, 0.123], [1.34, -0.019, -1.099], [0.635, -0.737, -2.045], [-0.82, -0.718, -2.022], [-1.466, -1.467, -3.023], [-0.783, -2.189, -4.081], [0.621, -2.033, -4.07], [1.37, -1.343, -3.137], [1.614, 1.079, 3.216], [1.3, 1.319, 4.641], [-3.252, 1.521, 1.166], [-1.533, 2.246, 0.935], [-2.407, -0.217, 2.592], [0.174, 2.301, 2.374], [1.633, 1.944, 0.47], [0.097, -0.751, 0.48], [-1.402, -0.39, -1.268], [-2.658, -1.488, -3.033], [-1.261, -2.651, -4.755], [1.157, -2.518, -4.909], [2.411, -1.338, -3.151], [2.52, 1.798, 3.024], [2.123, 0.088, 3.101], [0.484, 0.72, 4.784]],
 "forces": [[-3.028, -1.326, 0.79], [0.335, 0.96, -0.407], [0.787, 1.033, 0.353], [-7.327, -0.404, -8.861], [-0.612, 0.424, 2.9], [-1.197, -0.972, 1.004], [0.214, -0.885, -1.265], [-1.037, 0.22, -1.062], [3.466, -2.854, -3.481], [-1.973, -0.835, -1.301], [3.728, 5.693, 7.341], [-0.239, -1.238, -1.781], [-3.299, 0.76, 2.198], [9.141, -0.409, 6.761], [-1.969, -1.86, -1.098], [2.117, -0.066, 0.212], [0.85, 0.732, -0.478], [0.11, -0.05, -0.076], [-0.237, 0.03, 0.784], [0.554, 0.456, -0.398], [1.098, 0.956, -0.578], [-1.383, 1.606, 2.465], [2.749, 0.015, 0.16], [-3.357, -3.441, -4.889], [-0.189, 0.315, 0.65], [1.426, 0.187, -0.022], [-1.801, -1.006, 0.15], [-0.869, 0.483, 0.076], [1.942, 1.48, -0.149]]}

# CC(=O)O[C@H]([SiH3])c1ccccc1

Energy above the relaxed shape: 7.206 eV

{"atoms": ["C", "C", "O", "O", "C", "Si", "C", "C", "C", "C", "C", "C", "H", "H", "H", "H", "H", "H", "H", "H", "H", "H", "H", "H"],
 "positions": [[-1.321, -2.194, -2.7], [-0.856, -1.799, -1.407], [-1.56, -2.098, -0.401], [0.366, -1.107, -1.324], [0.773, -0.855, -0.156], [0.293, -1.705, 1.707], [0.663, 0.552, 0.156], [1.545, 1.328, 0.686], [1.484, 2.729, 1.053], [0.339, 3.336, 0.912], [-0.821, 2.527, 0.785], [-0.519, 1.251, 0.29], [-2.263, -2.269, -2.665], [-1.221, -1.433, -3.335], [-0.838, -2.82, -3.047], [1.907, -1.075, -0.188], [0.097, -3.27, 1.155], [1.349, -1.811, 2.468], [-0.971, -1.336, 2.266], [2.682, 1.017, 0.632], [2.295, 3.368, 1.264], [0.107, 4.371, 1.144], [-1.97, 3.003, 0.719], [-1.64, 0.79, 0.309]],
 "forces": [[-1.667, 9.64, 5.368], [-1.446, -0.339, 4.822], [2.785, 1.534, -2.697], [-5.471, -3.749, -6.557], [5.422, 0.676, 7.884], [-3.503, -3.258, -6.591], [-3.211, 0.756, 0.384], [9.542, 3.203, 1.364], [1.4, -2.458, -0.965], [-5.273, 2.11, 1.431], [-0.429, 0.897, -2.404], [-8.568, -0.599, 0.934], [-6.94, -1.752, 0.502], [0.899, 3.422, -2.568], [7.753, -11.398, -5.713], [-1.248, 0.251, 0.461], [0.313, 1.861, 1.117], [3.656, 0.401, 2.699], [-0.41, 0.605, 0.481], [-2.124, 0.079, 0.41], [1.417, -0.237, 0.263], [0.789, 0.172, -0.108], [3.423, -1.584, 0.406], [2.89, -0.236, -0.925]]}

# C/N=C(/CCF)OC(F)(F)F

Energy above the relaxed shape: 0.251 eV

{"atoms": ["C", "N", "C", "C", "C", "F", "O", "C", "F", "F", "F", "H", "H", "H", "H", "H", "H", "H"],
 "positions": [[-0.861, -0.688, -2.285], [-0.553, 0.315, -1.294], [-0.08, -0.058, -0.187], [0.239, 0.946, 0.892], [-0.027, 2.323, 0.44], [0.3, 3.167, 1.505], [0.139, -1.428, 0.042], [0.673, -1.944, 1.167], [1.864, -1.473, 1.444], [0.711, -3.216, 1.041], [-0.093, -1.641, 2.201], [-1.566, -1.4, -1.927], [-0.008, -1.273, -2.557], [-1.297, -0.214, -3.219], [-0.286, 0.718, 1.829], [1.334, 0.8, 1.155], [0.563, 2.623, -0.45], [-1.083, 2.436, 0.22]],
 "forces": [[-0.622, 0.871, -1.551], [0.133, -0.21, 0.378], [-0.178, 0.386, 0.232], [1.832, -1.881, 0.593], [0.088, 1.063, -0.4], [-0.063, 0.008, -0.284], [0.004, 0.213, -0.973], [-1.008, 1.802, 0.088], [1.131, 0.115, -0.089], [0.296, -1.82, -0.265], [-0.579, -0.003, 0.969], [-0.777, -0.472, 0.442], [0.756, -0.173, -0.257], [0.638, -0.435, 1.228], [-0.097, 0.108, -0.377], [-1.147, 0.414, -0.31], [-0.339, -0.223, 0.64], [-0.066, 0.236, -0.062]]}